**Calculated enthalpies of isomers (isolated molecules, 298.15 K)**

C6H7N (±0.7 kJ/mol):

isomer: relative enthalpy (kJ/mol)
- C#C[C@@H]1N[C@H]1C=C: 0.0
- C#C[C@@H]1N[C@@H]1C=C: 5.2

C10H7F4NO (±1.1 kJ/mol):

- Fc1ccc(/N=C\C=C\OC(F)(F)F)cc1: 6.4
- Fc1ccc(/N=C/C=C/OC(F)(F)F)cc1: 0.0
- Fc1ccc(/N=C\C=C/OC(F)(F)F)cc1: 7.7

C6H11NOS (±0.8 kJ/mol):

- CCCC(=O)/N=C\SC: 14.6
- CCCC(=O)/N=C/SC: 0.0

C4H4FNOS (±1.5 kJ/mol):

- N#CCC(=S)OCF: 48.0
- COc1nscc1F: 44.0
- OCc1nc(F)cs1: 0.0
- COc1nc(F)cs1: 18.4
- OCc1csc(F)n1: 5.0
- CSc1cc(F)on1: 131.5

C5H5FO3 (±0.8 kJ/mol):

- O=CC(=O)/C=C\[C@@H](O)F: 5.7
- O=CC(=O)/C=C/[C@@H](O)F: 0.0

C7H9NO2S (±2 kJ/mol):

- CC(=O)Oc1ccc(CN)s1: 38.5
- COC(=O)c1ccc(CN)s1: 15.4
- Cc1cccc(S(N)(=O)=O)c1: 10.9
- CSC[C@@H](N=O)c1ccco1: 307.6
- CC(=O)CCSC(=O)CC#N: 29.8
- CSc1cocc1NC(C)=O: 48.9
- CC#CC[C@@H](C#N)S(C)(=O)=O: 229.9
- OC(O)(CS)c1ccncc1: 0.0
- COCc1ccc(C(N)=O)s1: 26.4
- CN(C)c1cscc1C(=O)O: 11.4
- NC(=O)CSCc1ccco1: 18.0
- CS[C@@H]1COC(=O)[C@H]1CC#N: 17.9

C10H8FNS (±2 kJ/mol):

- Nc1ccc(-c2ccc(F)cc2)s1: 15.3
- Fc1nc(Cc2ccccc2)cs1: 15.8
- FCc1cccnc1-c1cccs1: 32.8
- Nc1ccc(-c2ccc(F)s2)cc1: 27.7
- CSc1cc(F)cc2ncccc12: 0.0

C13H16O (±3 kJ/mol):

- CC/C=C/C(=O)CCc1ccccc1: 67.5
- O=C(Cc1ccccc1)C1CCCC1: 23.2
- C=C(C)/C=C(\O)Cc1ccc(C)cc1: 90.9
- CO/C=C/c1cccc(C2CCC2)c1: 187.6
- C=C[C@@H]1CC[C@@H](Oc2ccccc2)C1: 108.1
- C[C@@H]1CCC(=O)[C@H](c2ccccc2)C1: 0.0